## Conformers (computed, isolated molecules, atoms numbered as in the SMILES, hydrogens last, machine-learned potential, ±0.1 kcal/mol)

### CO/C(=N/O[C@@H](CCO)C[C@H]1CC[C@@H]1Cl)N1CCCC1

conformer,shape,relative energy (kcal/mol)
1,C1-O2-C3-N4 -6°; C3-N4-O5-C6 151°; N4-O5-C6-C7 65°; O5-C6-C7-C8 28°; C6-C7-C8-O9 -87°; hydrogen bond O9-H···N4 1.89 Å,0.00
2,C1-O2-C3-N4 -7°; C3-N4-O5-C6 -164°; N4-O5-C6-C7 166°; O5-C6-C7-C8 -64°; C6-C7-C8-O9 -67°,1.04
3,C1-O2-C3-N4 7°; C3-N4-O5-C6 -176°; N4-O5-C6-C7 77°; O5-C6-C7-C8 -170°; C6-C7-C8-O9 59°,1.36
4,C1-O2-C3-N4 5°; C3-N4-O5-C6 -175°; N4-O5-C6-C7 88°; O5-C6-C7-C8 -62°; C6-C7-C8-O9 -174°,2.05
5,C1-O2-C3-N4 5°; C3-N4-O5-C6 -159°; N4-O5-C6-C7 -60°; O5-C6-C7-C8 -41°; C6-C7-C8-O9 87°; hydrogen bond O9-H···N4 1.93 Å,2.13

### CS(=O)(=O)[C@@H]1CC[C@@H](C(F)F)C[C@@H]2NCC[C@@H]21

conformer,shape,relative energy (kcal/mol)
1,C1-S2-C5-C6 -72°; C7-C8-C9-F10 -57°,0.00
2,C1-S2-C5-C6 179°; C7-C8-C9-F10 -173°,0.02
3,C1-S2-C5-C6 -71°; C7-C8-C9-F10 62°,1.46
4,C1-S2-C5-C6 178°; C7-C8-C9-F10 62°,2.07
5,C1-S2-C5-C6 51°; C7-C8-C9-F10 -57°,2.46

### CS(=O)(=O)[C@@H]1CC[C@H](C(F)F)C[C@@H]2NCC[C@@H]21

conformer,shape,relative energy (kcal/mol)
1,C1-S2-C5-C6 -71°; C7-C8-C9-F10 -64°,0.00
2,C1-S2-C5-C6 178°; C7-C8-C9-F10 171°,0.36
3,C1-S2-C5-C6 53°; C7-C8-C9-F10 -64°,0.59
4,C1-S2-C5-C6 55°; C7-C8-C9-F10 54°,1.27
5,C1-S2-C5-C6 -124°; C7-C8-C9-F10 -59°; hydrogen bond N14-H···O3 2.27 Å,1.44

### CS(=O)(=O)[C@@H]1CC[C@H](C(F)F)C[C@@H]2NCC[C@H]21

conformer,shape,relative energy (kcal/mol)
1,C1-S2-C5-C6 -66°; C7-C8-C9-F10 178°,0.00
2,C1-S2-C5-C6 -171°; C7-C8-C9-F10 179°,0.20
3,C1-S2-C5-C6 61°; C7-C8-C9-F10 -64°,0.85
4,C1-S2-C5-C6 -65°; C7-C8-C9-F10 61°,0.93
5,C1-S2-C5-C6 65°; C7-C8-C9-F10 178°,1.92

### CS(=O)(=O)[C@@H]1CC[C@H](C(F)F)C[C@H]2NCC[C@@H]12

conformer,shape,relative energy (kcal/mol)
1,C1-S2-C5-C6 59°; C7-C8-C9-F10 173°,0.00
2,C1-S2-C5-C6 -66°; C7-C8-C9-F10 -64°,0.06
3,C1-S2-C5-C6 70°; C7-C8-C9-F10 62°,0.95
4,C1-S2-C5-C6 69°; C7-C8-C9-F10 -54°,0.99
5,C1-S2-C5-C6 -163°; C7-C8-C9-F10 57°,0.99

### COC(CCC#N)(OC)c1ccc([N+](=O)[O-])cc1

conformer,shape,relative energy (kcal/mol)
1,C1-O2-C3-C4 -179°; O2-C3-C4-C5 177°; C3-C4-C5-C6 -177°; O2-C3-O8-C9 -58°; O2-C3-C10-C11 48°,0.00
2,C1-O2-C3-C4 -55°; O2-C3-C4-C5 -172°; C3-C4-C5-C6 82°; O2-C3-O8-C9 50°; O2-C3-C10-C11 39°,1.99
3,C1-O2-C3-C4 -57°; O2-C3-C4-C5 -167°; C3-C4-C5-C6 -63°; O2-C3-O8-C9 53°; O2-C3-C10-C11 32°,2.09
4,C1-O2-C3-C4 -57°; O2-C3-C4-C5 93°; C3-C4-C5-C6 -177°; O2-C3-O8-C9 55°; O2-C3-C10-C11 19°,3.11
5,C1-O2-C3-C4 -60°; O2-C3-C4-C5 100°; C3-C4-C5-C6 78°; O2-C3-O8-C9 58°; O2-C3-C10-C11 13°,3.52